## Conformers of [SiH3]/C=C/OC[SiH3], computed (isolated molecules, atoms numbered as in the SMILES, hydrogens last, ±0.4 kJ/mol)

| conformer | shape | relative energy (kJ/mol) |
| --- | --- | --- |
| 1 | C2-C3-O4-C5 0°; C3-O4-C5-Si6 -180° | 0.00 |
| 2 | C2-C3-O4-C5 0°; C3-O4-C5-Si6 -83° | 5.89 |
| 3 | C2-C3-O4-C5 178°; C3-O4-C5-Si6 177° | 9.18 |
| 4 | C2-C3-O4-C5 -173°; C3-O4-C5-Si6 81° | 12.77 |